**Geometry, computed (gas phase, Å, at the energy minimum)**

22
C9H10N2O
H 1.039 3.756 0.566
H 1.461 -2.641 -1.387
H 1.416 2.026 0.423
H 0.404 1.813 -2.334
N -1.201 -2.663 2.723
C -0.626 -1.243 0.892
C 0.186 -2.200 0.269
O -0.249 2.732 -0.603
H 1.757 3.125 -0.932
C 1.064 2.910 -0.113
C -1.320 -1.507 2.140
H -1.949 -0.791 2.640
H -1.391 0.765 0.762
H 1.200 -0.407 -2.426
C -0.328 1.671 -1.530
C 0.831 -1.897 -0.920
C 0.683 -0.643 -1.506
N -1.068 -3.689 3.200
H 0.317 -3.177 0.716
H -1.325 1.737 -1.965
C -0.775 0.010 0.291
C -0.127 0.313 -0.902
SMILES: COCc1cccc(C=[N+]=[N-])c1

13
C5H6O2
O -0.189 1.573 1.871
H 1.397 0.986 -0.777
O -0.861 -1.396 0.175
C -0.802 1.498 -0.613
C 0.464 0.588 -0.397
H 0.471 -1.329 -1.464
C 0.430 -1.732 0.697
H -0.664 2.429 -1.145
H 0.707 -2.772 0.586
C 0.295 -0.887 -0.490
C -0.181 1.322 0.702
H 0.668 -1.260 1.642
H -1.735 0.978 -0.787
SMILES: O=C1C[C@@H]1[C@H]1CO1

12
C5H5ClO
C 1.711 -0.680 -0.083
O 1.598 -0.356 -1.476
H 2.092 0.120 0.540
Cl -3.194 0.231 2.727
H 0.281 1.561 -0.309
C -1.354 0.587 0.589
H -0.161 -1.412 -0.956
C -0.402 0.735 -0.510
H 2.091 -1.671 0.123
H -0.938 0.975 -1.430
C 0.407 -0.520 -0.714
C -2.130 0.428 1.497
SMILES: ClC#CC[C@@H]1CO1

25
C7H15NO2
C 0.635 3.122 0.383
H 0.107 -3.201 0.901
C -1.856 -0.347 0.766
N 1.072 1.051 -1.145
H 0.713 -0.355 1.837
C 0.662 -0.529 0.762
H -0.124 0.649 -3.199
O 0.588 1.809 0.937
C -0.738 -2.559 1.151
H -2.788 -0.861 0.534
H -1.653 -3.091 0.893
C 1.258 -0.048 -2.061
C -0.662 -1.226 0.419
H -0.679 -1.412 -0.657
H 1.497 -1.178 0.495
H 1.613 3.319 -0.049
H 2.126 0.182 -2.681
H -1.857 -0.102 1.830
H -1.840 0.588 0.207
C 0.811 0.800 0.074
H -0.734 -2.403 2.231
H 1.421 -1.012 -1.579
H 0.436 3.791 1.213
H -0.118 3.235 -0.394
O 0.109 -0.221 -2.865
SMILES: CO/C(CC(C)C)=N/CO

31
C9H20OSi
H 2.078 -1.151 1.932
H 2.160 -1.761 -0.576
H -0.978 0.070 -2.642
H 1.614 3.036 -0.974
H 2.044 -3.452 -0.106
H 1.893 -2.850 2.362
C 0.577 3.207 -0.680
H 0.168 3.977 -1.336
C 0.391 0.354 0.332
H -2.622 2.739 -0.920
H -0.838 -1.240 -0.498
H 0.886 -2.776 -1.255
H 0.580 3.602 0.337
H -2.252 2.291 0.753
C 1.459 -2.566 -0.352
H 0.520 0.782 1.329
C -1.456 -0.924 1.471
O -1.656 -0.018 2.243
H 0.626 0.766 -2.866
C 1.350 -1.948 2.081
H 1.395 0.189 -0.070
H 0.710 -1.664 2.917
C -2.190 1.963 -0.285
H -0.812 1.719 -3.230
C -0.392 0.985 -2.540
C 0.546 -2.191 0.808
H -0.126 -3.038 0.985
H -2.811 1.072 -0.384
C -0.347 -0.978 0.450
Si -0.421 1.631 -0.783
H -2.095 -1.828 1.499
SMILES: CC(C)[C@@H](C=O)C[Si](C)(C)C

22
C6H13BO2
H 1.256 1.614 -3.036
B 0.716 -0.635 0.408
H -1.076 0.898 -3.750
C 0.991 1.394 -2.002
H 0.892 -1.458 4.447
H -1.207 -0.762 -0.416
H 1.677 -1.163 -0.059
H -1.746 1.605 -2.280
H -0.613 -0.538 4.306
C -0.065 0.298 -1.924
H -0.834 0.874 0.022
H 1.902 1.109 -1.474
H -0.669 -2.322 4.350
C -1.310 0.698 -2.704
O 1.120 0.365 2.576
C -0.403 -0.007 -0.465
O -0.039 -1.564 2.590
H 0.616 2.312 -1.547
C -0.107 -1.456 4.020
C 0.620 -0.565 1.980
H 0.348 -0.610 -2.372
H -2.067 -0.086 -2.669
SMILES: COC(=O)BCC(C)C